Calculated positions (Å) and forces (eV/Å, ±0.009), distorted molecules. Atoms in the order of the SMILES, hydrogens last

# C=C[C@H](N/C=C\C(C)=O)[N+](=O)[O-]

Energy above the relaxed shape: 2.581 eV

Positions:
C1 -2.701 0.027 1.429
C2 -2.719 0.867 0.532
C3 -1.742 0.794 -0.533
N4 -0.631 0.021 -0.161
C5 0.350 -0.413 -1.231
C6 1.617 -0.990 -1.002
C7 2.110 -0.955 0.355
C8 3.586 -1.577 0.613
O9 1.328 -0.747 1.398
N10 -1.398 2.322 -0.877
O11 -2.365 2.918 -1.392
O12 -0.250 2.777 -0.592
H13 -2.030 -0.695 1.639
H14 -3.421 0.012 2.331
H15 -3.501 1.606 0.401
H16 -2.136 0.542 -1.549
H17 -0.157 -0.036 0.677
H18 0.010 -0.228 -2.300
H19 2.134 -1.203 -1.857
H20 3.559 -1.915 1.585
H21 3.692 -2.444 -0.040
H22 4.186 -0.632 0.449

Forces:
C1 -3.477 -3.091 8.227
C2 -1.481 4.451 -4.857
C3 1.741 0.652 -1.675
N4 2.117 -1.333 -6.721
C5 -1.293 0.641 1.222
C6 -4.265 2.910 2.120
C7 -0.981 -2.524 3.776
C8 -2.547 3.026 -2.155
O9 3.011 -0.155 -3.891
N10 1.138 0.900 0.385
O11 1.895 -0.424 0.708
O12 -2.971 -0.843 -0.902
H13 2.449 -2.181 -0.226
H14 0.664 0.479 -1.790
H15 0.129 -0.022 0.157
H16 0.185 -0.266 0.978
H17 0.717 0.289 2.751
H18 0.236 -0.384 1.587
H19 1.669 -0.679 -1.623
H20 0.322 -0.328 2.192
H21 0.506 0.592 -0.358
H22 0.236 -1.712 0.097

# O=C(CCl)NCF

Energy above the relaxed shape: 0.437 eV

Positions:
O1 -1.779 0.007 0.600
C2 -0.675 -0.199 -0.120
C3 -0.825 -0.851 -1.483
Cl4 0.680 -1.086 -2.406
N5 0.581 0.111 0.299
C6 0.794 0.807 1.514
F7 0.834 2.174 1.299
H8 -1.486 -0.229 -2.079
H9 -1.284 -1.823 -1.342
H10 1.340 -0.011 -0.348
H11 -0.031 0.598 2.186
H12 1.751 0.523 1.943

Forces:
O1 5.231 -0.963 -3.343
C2 -4.096 0.866 2.926
C3 -0.247 0.143 0.312
Cl4 -0.001 0.035 0.076
N5 -0.922 -0.046 -0.017
C6 0.042 0.145 0.211
F7 0.006 -0.094 -0.036
H8 0.007 -0.008 0.006
H9 -0.008 -0.013 -0.002
H10 0.017 -0.044 -0.089
H11 -0.025 -0.015 -0.022
H12 -0.003 -0.005 -0.023

# CC#C[C@H](Cl)CSC

Energy above the relaxed shape: 0.894 eV

Positions:
C1 1.477 -2.539 -0.508
C2 0.347 -1.652 -0.466
C3 -0.644 -0.875 -0.381
C4 -1.711 0.068 -0.483
Cl5 -2.580 -0.037 -2.127
C6 -1.319 1.568 -0.241
S7 -0.708 1.809 1.432
C8 0.991 1.505 1.305
H9 1.104 -3.602 -0.141
H10 2.235 -2.141 0.102
H11 1.901 -2.666 -1.453
H12 -2.490 -0.247 0.299
H13 -2.237 2.135 -0.356
H14 -0.653 1.856 -0.896
H15 1.488 1.772 2.277
H16 1.392 2.113 0.496
H17 1.237 0.468 1.127

Forces:
C1 -1.903 -2.619 1.538
C2 -4.192 3.354 -0.005
C3 4.389 -3.089 -0.888
C4 -1.819 0.539 1.115
Cl5 0.505 -0.003 0.788
C6 -3.507 -2.881 3.105
S7 -1.838 0.426 0.671
C8 1.969 -0.019 0.397
H9 1.099 2.071 -0.547
H10 1.013 0.117 1.110
H11 0.334 -0.112 -1.712
H12 0.836 0.712 -1.256
H13 0.024 0.205 0.113
H14 3.467 1.516 -3.467
H15 -0.627 0.031 -0.951
H16 0.322 0.019 0.140
H17 -0.075 -0.264 -0.151

# C=C[C@H](C[C@@H](C=C)[N+](=O)[O-])c1cccs1

Energy above the relaxed shape: 0.685 eV

Positions:
C1 -1.115 -0.679 3.439
C2 -0.181 -0.710 2.491
C3 -0.342 -0.088 1.132
C4 -0.375 -1.187 0.058
C5 -0.573 -0.650 -1.352
C6 -0.612 -1.735 -2.379
C7 0.255 -1.795 -3.387
N8 -1.891 0.092 -1.391
O9 -2.892 -0.535 -1.080
O10 -1.870 1.267 -1.721
C11 0.728 0.931 0.851
C12 0.563 2.257 0.569
C13 1.790 2.933 0.319
C14 2.994 2.131 0.394
S15 2.399 0.501 0.801
H16 -0.956 -1.148 4.398
H17 -2.062 -0.180 3.276
H18 0.762 -1.214 2.680
H19 -1.297 0.445 1.117
H20 -1.172 -1.894 0.288
H21 0.570 -1.734 0.062
H22 0.171 0.103 -1.601
H23 -1.376 -2.491 -2.249
H24 1.015 -1.037 -3.520
H25 0.226 -2.605 -4.100
H26 -0.408 2.727 0.530
H27 1.866 3.982 0.082
H28 3.910 2.342 0.275

Forces:
C1 0.008 0.000 -0.016
C2 0.036 -0.021 0.036
C3 0.012 -0.028 0.009
C4 -0.001 -0.021 0.024
C5 0.022 0.007 -0.037
C6 -0.008 -0.001 -0.006
C7 -0.007 0.000 0.001
N8 -0.016 0.017 -0.006
O9 0.005 -0.007 0.006
O10 0.006 -0.007 0.007
C11 0.498 0.123 -0.071
C12 0.645 0.133 -0.077
C13 2.611 -0.882 -0.023
C14 -11.104 -1.646 1.253
S15 0.833 0.649 -0.210
H16 -0.003 -0.004 0.000
H17 -0.010 0.009 -0.001
H18 -0.019 0.013 -0.010
H19 0.028 0.005 -0.004
H20 0.007 0.011 -0.007
H21 0.005 0.003 -0.004
H22 -0.007 -0.011 0.006
H23 -0.002 0.000 0.005
H24 0.005 0.001 0.000
H25 0.003 0.003 0.004
H26 0.031 0.060 -0.021
H27 -0.140 0.093 -0.012
H28 6.564 1.499 -0.844

# C[S@](=O)[C@@H](Br)CCc1ccc(N)cc1

Energy above the relaxed shape: 0.545 eV

Positions:
C1 4.206 -1.062 -0.520
S2 2.779 -1.770 0.279
O3 2.063 -2.533 -0.715
C4 1.780 -0.184 0.396
Br5 2.633 0.920 1.797
C6 1.563 0.516 -0.883
C7 0.435 1.593 -0.732
C8 -0.871 1.011 -0.271
C9 -1.347 1.230 1.025
C10 -2.524 0.688 1.526
C11 -3.257 -0.195 0.671
N12 -4.515 -0.709 1.103
C13 -2.776 -0.415 -0.621
C14 -1.652 0.134 -1.071
H15 4.699 -0.286 0.067
H16 4.884 -1.921 -0.624
H17 3.939 -0.730 -1.515
H18 0.823 -0.517 0.893
H19 2.455 1.003 -1.201
H20 1.234 -0.253 -1.556
H21 0.279 1.999 -1.720
H22 0.724 2.338 -0.059
H23 -0.739 1.866 1.681
H24 -2.889 0.837 2.525
H25 -4.548 -0.818 2.133
H26 -4.749 -1.555 0.633
H27 -3.422 -1.111 -1.258
H28 -1.326 -0.045 -2.051

Forces:
C1 0.784 -0.600 -0.171
S2 0.085 2.017 1.576
O3 -0.824 -1.266 -1.498
C4 -0.119 -1.179 2.049
Br5 -0.130 -0.122 -0.347
C6 -1.360 0.881 0.819
C7 -0.492 -2.016 -1.238
C8 -0.894 -0.859 0.338
C9 0.760 0.743 0.486
C10 -0.656 -1.534 -1.593
C11 -0.128 1.133 1.431
N12 1.137 0.670 0.907
C13 -3.646 -2.474 0.132
C14 2.480 2.003 0.348
H15 -0.243 -0.087 0.011
H16 -0.056 0.301 -0.002
H17 -0.119 0.164 -0.123
H18 0.949 0.303 -0.699
H19 0.706 0.211 -0.499
H20 -0.030 -0.273 -0.716
H21 0.090 0.449 -0.244
H22 0.630 1.271 0.903
H23 -0.299 -0.196 -0.198
H24 0.124 0.288 0.245
H25 -0.044 -0.011 -1.220
H26 -0.223 -0.541 -0.104
H27 1.162 1.074 0.689
H28 0.357 -0.355 -1.281

# CC(C)(C)CC(=O)SCC1CC1

Energy above the relaxed shape: 0.481 eV

Positions:
C1 1.083 1.580 -0.634
C2 1.038 1.810 0.817
C3 2.254 2.742 1.215
C4 -0.252 2.539 1.203
C5 1.147 0.510 1.603
C6 0.143 -0.502 1.210
O7 -1.058 -0.430 1.531
S8 0.785 -1.883 0.358
C9 -0.734 -2.766 -0.031
C10 -1.588 -2.094 -1.091
C11 -2.472 -2.944 -1.944
C12 -1.255 -2.283 -2.511
H13 1.968 1.015 -0.996
H14 1.020 2.539 -1.224
H15 0.179 0.999 -0.944
H16 2.245 2.902 2.271
H17 3.128 2.244 0.895
H18 2.214 3.646 0.694
H19 -0.295 3.542 0.648
H20 -1.107 1.975 0.957
H21 -0.305 2.827 2.271
H22 2.170 0.105 1.451
H23 1.084 0.729 2.657
H24 -1.275 -2.864 0.900
H25 -0.485 -3.785 -0.351
H26 -2.030 -1.137 -0.781
H27 -2.397 -4.026 -1.805
H28 -3.436 -2.583 -2.265
H29 -0.374 -2.845 -2.767
H30 -1.413 -1.442 -3.172

Forces:
C1 -0.755 -0.192 -2.655
C2 0.589 1.914 1.653
C3 -1.683 -2.110 0.024
C4 0.882 2.410 -0.184
C5 1.651 0.070 -0.220
C6 -2.742 -0.535 1.149
O7 1.947 0.053 -0.710
S8 0.423 -0.229 -0.519
C9 -0.616 -0.112 -0.271
C10 -0.291 0.637 1.310
C11 0.169 -1.046 -0.192
C12 0.258 0.661 -0.887
H13 -0.429 0.339 0.378
H14 0.189 -0.836 0.698
H15 0.655 0.272 0.054
H16 0.198 0.187 0.673
H17 1.250 -0.544 -0.045
H18 -0.314 1.522 -0.718
H19 0.009 -1.382 0.543
H20 -1.079 -0.636 -0.256
H21 0.188 -0.454 -0.425
H22 -0.474 0.037 -0.060
H23 -0.359 -0.031 0.391
H24 -0.215 0.078 0.205
H25 0.304 0.301 0.004
H26 0.434 -0.447 -0.163
H27 -0.179 0.378 -0.005
H28 0.000 0.033 0.154
H29 0.019 -0.326 0.066
H30 -0.029 -0.012 0.007

# N#CCC(=O)[C@H](O)Cl

Energy above the relaxed shape: 1.383 eV

Positions:
N1 2.813 -0.134 0.396
C2 1.970 -0.440 -0.146
C3 0.701 -0.718 -0.922
C4 -0.564 -0.453 -0.146
O5 -1.558 -1.051 -0.272
C6 -0.570 0.822 0.774
O7 -1.762 0.854 1.511
Cl8 -0.518 2.213 -0.326
H9 0.696 -0.109 -1.855
H10 0.693 -1.837 -1.204
H11 0.288 0.820 1.378
H12 -2.300 0.313 1.061

Forces:
N1 14.294 4.909 9.177
C2 -15.690 -4.841 -9.977
C3 1.408 -1.904 -0.445
C4 2.324 3.077 0.872
O5 -2.516 -1.996 -0.478
C6 -2.093 -0.964 -0.518
O7 4.475 2.857 2.155
Cl8 0.344 0.271 -0.304
H9 0.042 -0.432 0.736
H10 0.015 1.802 0.273
H11 0.971 0.406 0.996
H12 -3.573 -3.187 -2.486

# C=Cc1ccc(N=[N+]=[N-])cc1

Energy above the relaxed shape: 1.701 eV

Positions:
C1 1.253 -2.265 -2.254
C2 0.925 -2.049 -0.977
C3 0.371 -0.814 -0.412
C4 0.086 0.320 -1.186
C5 -0.438 1.464 -0.614
C6 -0.693 1.502 0.757
N7 -1.234 2.715 1.258
N8 -1.480 2.761 2.606
N9 -1.692 2.887 3.571
C10 -0.420 0.391 1.546
C11 0.107 -0.752 0.956
H12 1.656 -3.218 -2.563
H13 1.132 -1.513 -3.020
H14 1.076 -2.850 -0.262
H15 0.274 0.309 -2.250
H16 -0.659 2.336 -1.211
H17 -0.613 0.409 2.611
H18 0.318 -1.615 1.574

Forces:
C1 0.015 -0.034 -0.046
C2 -0.013 0.043 0.031
C3 0.017 -0.056 0.003
C4 -0.021 0.014 0.049
C5 -0.026 0.063 -0.025
C6 -0.278 0.208 1.177
N7 -0.768 0.925 2.531
N8 6.126 -4.214 -26.620
N9 -5.160 3.248 23.029
C10 0.104 -0.194 -0.143
C11 -0.006 0.001 0.024
H12 -0.002 0.008 0.000
H13 0.001 -0.004 0.009
H14 0.002 -0.002 -0.006
H15 -0.001 0.003 0.019
H16 -0.002 0.029 -0.027
H17 0.004 -0.019 -0.003
H18 0.008 -0.019 -0.004